# Computed conformers of NC(O)(O)[C@]1([C@H](O)S(N)(=O)=O)CC[C@H](S)CN1 (isolated molecules, atoms numbered as in the SMILES, hydrogens last, ±0.4 kJ/mol)

conformer: shape | energy above the lowest (kJ/mol)
1: H18-N1-C2-O3 -89°; N1-C2-O3-H20 62°; N1-C2-O4-H21 162°; N1-C2-C5-C6 77°; C2-C5-C6-O7 63°; hydrogen bond N1-H···O11 2.07 Å; hydrogen bond O4-H···N17 2.01 Å; hydrogen bond O7-H···O3 1.80 Å | 0.00
2: H18-N1-C2-O3 55°; N1-C2-O3-H20 61°; N1-C2-O4-H21 -167°; N1-C2-C5-C6 -156°; C2-C5-C6-O7 82°; C2 on C5 equatorial; C6 on C5 axial; S15 on C14 axial; hydrogen bond O4-H···O10 1.75 Å; hydrogen bond O7-H···N17 1.86 Å; hydrogen bond N9-H···O3 2.05 Å; hydrogen bond N17-H···N1 2.04 Å | 0.34
3: H18-N1-C2-O3 -165°; N1-C2-O3-H20 44°; N1-C2-O4-H21 168°; N1-C2-C5-C6 74°; C2-C5-C6-O7 61°; hydrogen bond N1-H···O11 2.06 Å; hydrogen bond O4-H···N17 2.00 Å; hydrogen bond O7-H···O3 1.79 Å | 1.24
4: H18-N1-C2-O3 -72°; N1-C2-O3-H20 102°; N1-C2-O4-H21 58°; N1-C2-C5-C6 -55°; C2-C5-C6-O7 59°; hydrogen bond O4-H···O11 1.76 Å; hydrogen bond O7-H···N1 1.81 Å; hydrogen bond N17-H···O7 2.29 Å | 7.22
5: H18-N1-C2-O3 62°; N1-C2-O3-H20 46°; N1-C2-O4-H21 135°; N1-C2-C5-C6 -79°; C2-C5-C6-O7 153°; hydrogen bond N1-H···O10 2.15 Å; hydrogen bond O3-H···O11 1.86 Å; hydrogen bond O7-H···N17 1.83 Å; hydrogen bond N17-H···N1 2.18 Å | 16.18